Isomers (calculated, gas phase, 298.15 K)

**C9H18ClNOS (±1 kJ/mol)**

isomer: ΔH relative to the lowest isomer listed (kJ/mol)
CS[C@@H](CO)[C@@H]1C[C@H](Cl)C[C@@H]1CN: 18
CS[C@@H](CO)[C@@H]1C[C@@H](Cl)C[C@@H]1CN: 18
CS[C@@H](CO)[C@H]1C[C@@H](Cl)C[C@@H]1CN: 10
CS[C@@H](CO)[C@@H]1C[C@H](Cl)C[C@H]1CN: 0

**C13H10F2N2O (±3 kJ/mol)**

C[C@@](F)(c1cccc(F)c1)c1cncc(C=O)n1: 110
O=C(Nc1ccc(F)cc1)Nc1ccc(F)cc1: 11
O=C(Nc1ccccc1C(F)F)c1ccccn1: 0

**C5H10O2S2 (±0.8 kJ/mol)**

C=C[C@@H]([S@](C)=O)[S@@](C)=O: 3
C=C[C@H]([S@](C)=O)[S@@](C)=O: 2
C=CC([S@@](C)=O)[S@@](C)=O: 0

**C12H13N5O2 (±1.2 kJ/mol)**

C[C@@](c1ccccc1)(c1cncnn1)[C@@H](N)[N+](=O)[O-]: 1
C[C@@](c1ccccc1)(c1cncnn1)[C@H](N)[N+](=O)[O-]: 0

**C8H10FO4P (±3 kJ/mol)**

COP(=O)(OC)Oc1ccc(F)cc1: 51
CO[P@@](=O)(O)OCc1ccc(F)cc1: 0

**C5H8ClNO3 (±1.9 kJ/mol)**

CC(=O)OC/C(CCl)=N\O: 200
CC(=O)N[C@@H](O)C(=O)CCl: 38
NC(=O)CC(=O)[C@@H](O)CCl: 22
CN(CCl)C(=O)CC(=O)O: 0